# Conformers, calculated (gas phase, atoms numbered as in the SMILES, hydrogens last, ±0.004 eV)

## O=[N+]([O-])c1nc([N+](=O)[O-])n(/C=C/n2nnnc2Br)c1NC(F)(F)F

| conformer | shape | ΔE (eV) |
| --- | --- | --- |
| 1 | O1-N2-C4-N5 168°; N5-C6-N7-O8 -10°; C6-N10-C11-C12 -118°; C11-C12-N13-N14 3°; N10-C19-N20-C21 79°; hydrogen bond N20-H···O1 2.13 Å | 0.000 |
| 2 | O1-N2-C4-N5 13°; N5-C6-N7-O8 -139°; C6-N10-C11-C12 -59°; C11-C12-N13-N14 1°; N10-C19-N20-C21 -80°; hydrogen bond N20-H···O3 2.16 Å | 0.047 |

## O=[N+]([O-])c1nc([N+](=O)[O-])n(/C=C\n2nnnc2Br)c1NC(F)(F)F

| conformer | shape | ΔE (eV) |
| --- | --- | --- |
| 1 | O1-N2-C4-N5 11°; N5-C6-N7-O8 11°; C6-N10-C11-C12 109°; C11-C12-N13-N14 -23°; N10-C19-N20-C21 -80°; hydrogen bond N20-H···O3 2.14 Å | 0.000 |
| 2 | O1-N2-C4-N5 169°; N5-C6-N7-O8 -11°; C6-N10-C11-C12 -111°; C11-C12-N13-N14 25°; N10-C19-N20-C21 80°; hydrogen bond N20-H···O1 2.15 Å | 0.001 |
| 3 | O1-N2-C4-N5 -6°; N5-C6-N7-O8 -11°; C6-N10-C11-C12 -111°; C11-C12-N13-N14 26°; N10-C19-N20-C21 54°; hydrogen bond N20-H···O3 2.01 Å | 0.009 |
| 4 | O1-N2-C4-N5 13°; N5-C6-N7-O8 164°; C6-N10-C11-C12 -60°; C11-C12-N13-N14 -9°; N10-C19-N20-C21 -86°; hydrogen bond N20-H···O3 2.20 Å | 0.088 |

## C[Si](C)(C)/C=C/[C@H]1C[C@H]1C(F)F

| conformer | shape | ΔE (eV) |
| --- | --- | --- |
| 1 | C1-Si2-C5-C6 121°; C5-C6-C7-C8 149°; C8-C9-C10-F11 -97° | 0.000 |
| 2 | C1-Si2-C5-C6 175°; C5-C6-C7-C8 22°; C8-C9-C10-F11 -86° | 0.038 |
| 3 | C1-Si2-C5-C6 -119°; C5-C6-C7-C8 -116°; C8-C9-C10-F11 162° | 0.053 |
| 4 | C1-Si2-C5-C6 -123°; C5-C6-C7-C8 29°; C8-C9-C10-F11 142° | 0.082 |

## CC(C)CC(=O)Cc1ccc([N+](=O)[O-])cc1

| conformer | shape | ΔE (eV) |
| --- | --- | --- |
| 1 | C1-C2-C4-C5 -67°; C2-C4-C5-O6 -22°; C4-C5-C7-C8 -80°; C5-C7-C8-C9 -64°; C10-C11-N12-O13 -2° | 0.000 |
| 2 | C1-C2-C4-C5 172°; C2-C4-C5-O6 -25°; C4-C5-C7-C8 -77°; C5-C7-C8-C9 113°; C10-C11-N12-O13 180° | 0.001 |
| 3 | C1-C2-C4-C5 -175°; C2-C4-C5-O6 -116°; C4-C5-C7-C8 -102°; C5-C7-C8-C9 -59°; C10-C11-N12-O13 -1° | 0.027 |
| 4 | C1-C2-C4-C5 -68°; C2-C4-C5-O6 -15°; C4-C5-C7-C8 64°; C5-C7-C8-C9 -109°; C10-C11-N12-O13 179° | 0.031 |
| 5 | C1-C2-C4-C5 -170°; C2-C4-C5-O6 14°; C4-C5-C7-C8 -178°; C5-C7-C8-C9 -89°; C10-C11-N12-O13 -180° | 0.046 |

## COc1coc(CCO)c1

| conformer | shape | ΔE (eV) |
| --- | --- | --- |
| 1 | C1-O2-C3-C4 0°; O5-C6-C7-C8 -60°; C6-C7-C8-O9 70°; C7-C8-O9-H19 -52° | 0.000 |
| 2 | C1-O2-C3-C4 -1°; O5-C6-C7-C8 -70°; C6-C7-C8-O9 179°; C7-C8-O9-H19 -179° | 0.051 |
| 3 | C1-O2-C3-C4 0°; O5-C6-C7-C8 -65°; C6-C7-C8-O9 -67°; C7-C8-O9-H19 170° | 0.069 |
| 4 | C1-O2-C3-C4 -179°; O5-C6-C7-C8 -74°; C6-C7-C8-O9 -62°; C7-C8-O9-H19 56° | 0.074 |
| 5 | C1-O2-C3-C4 179°; O5-C6-C7-C8 -58°; C6-C7-C8-O9 71°; C7-C8-O9-H19 -53° | 0.086 |

## C=C(/C=C\c1ccc(F)cc1)P(C)C

| conformer | shape | ΔE (eV) |
| --- | --- | --- |
| 1 | C1-C2-C3-C4 -53°; C3-C4-C5-C6 -35°; C1-C2-P12-C13 16° | 0.000 |
| 2 | C1-C2-C3-C4 -57°; C3-C4-C5-C6 -35°; C1-C2-P12-C13 -126° | 0.006 |
| 3 | C1-C2-C3-C4 -79°; C3-C4-C5-C6 -7°; C1-C2-P12-C13 -128° | 0.008 |
| 4 | C1-C2-C3-C4 -66°; C3-C4-C5-C6 -37°; C1-C2-P12-C13 -23° | 0.018 |